## Conformers of C=C[C@@H](C[C@@H](C=C)OC(C)=O)c1ccccc1, computed (isolated molecules, atoms numbered as in the SMILES, hydrogens last, from a machine-learned potential, ±0.1 kcal/mol)

conformer	shape	energy above the lowest (kcal/mol)
1	C1-C2-C3-C4 -127°; C2-C3-C4-C5 -159°; C3-C4-C5-C6 176°; C4-C5-C6-C7 -115°; C4-C5-O8-C9 108°	0.00
2	C1-C2-C3-C4 -6°; C2-C3-C4-C5 -168°; C3-C4-C5-C6 166°; C4-C5-C6-C7 119°; C4-C5-O8-C9 124°	0.04
3	C1-C2-C3-C4 -126°; C2-C3-C4-C5 180°; C3-C4-C5-C6 60°; C4-C5-C6-C7 113°; C4-C5-O8-C9 82°	0.46
4	C1-C2-C3-C4 -9°; C2-C3-C4-C5 -71°; C3-C4-C5-C6 174°; C4-C5-C6-C7 -129°; C4-C5-O8-C9 154°	0.92